Electron affinities of radicals (calculated, isolated molecules, 298.15 K, machine-learned potential, ±0.5 kcal/mol):

{"radical": "COC(=O)COCO[CH]S(C)=O", "anion": "COC(=O)COCO[CH-]S(C)=O", "electron_affinity_kcal_per_mol": 42.2}
{"radical": "COC(=O)[CH]C(C)C=[N+]=[N-]", "anion": "COC(=O)[CH-]C(C)C=[N+]=[N-]", "electron_affinity_kcal_per_mol": 45.1}
{"radical": "[CH2]S(=O)COCOCC(=O)OC", "anion": "[CH2-]S(=O)COCOCC(=O)OC", "electron_affinity_kcal_per_mol": 46.8}
{"radical": "CCN=CC[O]", "anion": "CCN=CC[O-]", "electron_affinity_kcal_per_mol": 47.6}
{"radical": "COC(=O)[CH]OCOCS(C)=O", "anion": "COC(=O)[CH-]OCOCS(C)=O", "electron_affinity_kcal_per_mol": 48.1}
{"radical": "[CH2]S(=O)(=O)C(=CSC)C1CC1", "anion": "[CH2-]S(=O)(=O)C(=CSC)C1CC1", "electron_affinity_kcal_per_mol": 53.4}
{"radical": "C#CCC=NC[S]", "anion": "C#CCC=NC[S-]", "electron_affinity_kcal_per_mol": 53.9}
{"radical": "[CH2]S(=O)(=O)c1nnc[nH]1", "anion": "[CH2-]S(=O)(=O)c1nnc[nH]1", "electron_affinity_kcal_per_mol": 65.2}
{"radical": "[C]#CCC=NCS", "anion": "[C-]#CCC=NCS", "electron_affinity_kcal_per_mol": 77.5}
{"radical": "O=C(O)[C](C(=O)O)C(F)(F)F", "anion": "O=C(O)[C-](C(=O)O)C(F)(F)F", "electron_affinity_kcal_per_mol": 94.5}
{"radical": "CS(=O)(=O)C1=NN=C[N]1", "anion": "CS(=O)(=O)c1nnc[n-]1", "electron_affinity_kcal_per_mol": 100.2}
{"radical": "[O]C(=O)C(C(=O)O)C(F)(F)F", "anion": "O=C([O-])C(C(=O)O)C(F)(F)F", "electron_affinity_kcal_per_mol": 115.4}